**Computed conformers (isolated molecules, atoms numbered as in the SMILES, hydrogens last, ±0.004 eV)**

**O=CCNc1cccc(S)c1**

| conformer | shape | energy above the lowest (eV) |
| --- | --- | --- |
| 1 | O1-C2-C3-N4 -6°; C2-C3-N4-C5 161°; C3-N4-C5-C6 -164°; C8-C9-S10-H19 0° | 0.000 |
| 2 | O1-C2-C3-N4 -6°; C2-C3-N4-C5 161°; C3-N4-C5-C6 20°; C8-C9-S10-H19 2° | 0.008 |
| 3 | O1-C2-C3-N4 -7°; C2-C3-N4-C5 160°; C3-N4-C5-C6 19°; C8-C9-S10-H19 180° | 0.010 |
| 4 | O1-C2-C3-N4 5°; C2-C3-N4-C5 -159°; C3-N4-C5-C6 161°; C8-C9-S10-H19 176° | 0.012 |

**C[Si](C)(C)O/N=C(\N)c1nnno1**

| conformer | shape | energy above the lowest (eV) |
| --- | --- | --- |
| 1 | C1-Si2-O5-N6 60°; Si2-O5-N6-C7 178°; N6-C7-N8-H23 163°; N6-C7-C9-N10 -175° | 0.000 |
| 2 | C1-Si2-O5-N6 -180°; Si2-O5-N6-C7 -178°; N6-C7-N8-H23 -16°; N6-C7-C9-N10 -1° | 0.121 |
| 3 | C1-Si2-O5-N6 -63°; Si2-O5-N6-C7 179°; N6-C7-N8-H23 -16°; N6-C7-C9-N10 -8° | 0.122 |

**CCOc1nc(NN)c(CCO)c(C(C)(C)OC(F)(F)F)n1**

| conformer | shape | energy above the lowest (eV) |
| --- | --- | --- |
| 1 | C1-C2-O3-C4 -82°; C2-O3-C4-N5 -3°; N5-C6-N7-N8 8°; C6-N7-N8-H29 28°; C6-C9-C10-C11 87°; hydrogen bond N7-H···O12 1.95 Å | 0.000 |
| 2 | C1-C2-O3-C4 80°; C2-O3-C4-N5 3°; N5-C6-N7-N8 9°; C6-N7-N8-H29 26°; C6-C9-C10-C11 81°; hydrogen bond N7-H···O12 1.93 Å | 0.032 |
| 3 | C1-C2-O3-C4 -80°; C2-O3-C4-N5 176°; N5-C6-N7-N8 -12°; C6-N7-N8-H29 -31°; C6-C9-C10-C11 72° | 0.070 |
| 4 | C1-C2-O3-C4 -180°; C2-O3-C4-N5 -1°; N5-C6-N7-N8 -12°; C6-N7-N8-H29 -35°; C6-C9-C10-C11 78° | 0.113 |
| 5 | C1-C2-O3-C4 80°; C2-O3-C4-N5 4°; N5-C6-N7-N8 10°; C6-N7-N8-H29 38°; C6-C9-C10-C11 75° | 0.129 |

**C=C(O)CO/C=C/C**

| conformer | shape | energy above the lowest (eV) |
| --- | --- | --- |
| 1 | C1-C2-O3-H11 162°; C1-C2-C4-O5 -141°; C2-C4-O5-C6 -176°; C4-O5-C6-C7 -3° | 0.000 |
| 2 | C1-C2-O3-H11 169°; C1-C2-C4-O5 -147°; C2-C4-O5-C6 77°; C4-O5-C6-C7 -4° | 0.005 |
| 3 | C1-C2-O3-H11 -166°; C1-C2-C4-O5 140°; C2-C4-O5-C6 -71°; C4-O5-C6-C7 -168° | 0.044 |
| 4 | C1-C2-O3-H11 -3°; C1-C2-C4-O5 -9°; C2-C4-O5-C6 -82°; C4-O5-C6-C7 6° | 0.057 |

**C=C(O)CO/C=C\C**

| conformer | shape | energy above the lowest (eV) |
| --- | --- | --- |
| 1 | C1-C2-O3-H11 166°; C1-C2-C4-O5 -140°; C2-C4-O5-C6 72°; C4-O5-C6-C7 170° | 0.000 |
| 2 | C1-C2-O3-H11 -161°; C1-C2-C4-O5 140°; C2-C4-O5-C6 168°; C4-O5-C6-C7 160° | 0.027 |
| 3 | C1-C2-O3-H11 161°; C1-C2-C4-O5 -140°; C2-C4-O5-C6 -167°; C4-O5-C6-C7 -156° | 0.028 |
| 4 | C1-C2-O3-H11 2°; C1-C2-C4-O5 3°; C2-C4-O5-C6 79°; C4-O5-C6-C7 -174° | 0.033 |
| 5 | C1-C2-O3-H11 5°; C1-C2-C4-O5 -118°; C2-C4-O5-C6 69°; C4-O5-C6-C7 -160° | 0.075 |

**O=C(OCBr)c1cccc(Cl)c1**

| conformer | shape | energy above the lowest (eV) |
| --- | --- | --- |
| 1 | O1-C2-O3-C4 4°; C2-O3-C4-Br5 85°; O1-C2-C6-C7 2° | 0.000 |
| 2 | O1-C2-O3-C4 3°; C2-O3-C4-Br5 85°; O1-C2-C6-C7 -176° | 0.004 |
| 3 | O1-C2-O3-C4 0°; C2-O3-C4-Br5 -180°; O1-C2-C6-C7 0° | 0.079 |
| 4 | O1-C2-O3-C4 0°; C2-O3-C4-Br5 180°; O1-C2-C6-C7 -179° | 0.080 |